Computed tautomers (gas phase, 298.15 K, ±0.3 to 0.8 kcal/mol)

tautomer A	tautomer B	ΔH (A to B) (kcal/mol)	ΔG (A to B) (kcal/mol)
CC(O)C(=O)S	CC(=O)C(O)S	4.2	3.7
CC(O)C(O)=S	CC(=O)C(O)S	0.6	-0.1
C=C(O)C(O)S	CC(=O)C(O)S	-13.3	-14.0
CC(O)=C(O)S	CC(=O)C(O)S	-9.5	-9.8
C#CCC=C(O)C(O)c1ccc(C#N)cc1	C#CCCC(=O)C(O)c1ccc(C#N)cc1	-12.1	-11.7
C#CCCC(O)=C(O)c1ccc(C#N)cc1	C#CCCC(=O)C(O)c1ccc(C#N)cc1	-7.0	-7.2
C#CCCC(O)C(=O)c1ccc(C#N)cc1	C#CCCC(=O)C(O)c1ccc(C#N)cc1	1.4	1.3
c1ccc(Cc2cc(-c3ccccc3)n[nH]2)cc1	c1ccc(Cc2cc(-c3ccccc3)[nH]n2)cc1	0.5	0.4
N=NC1=C(N)NNN1	NNc1n[nH]nc1N	-38.9	-40.0
N=c1[nH][nH]nc1NN	NNc1n[nH]nc1N	-19.3	-20.1
N=NC1NNNC1=N	NNc1n[nH]nc1N	-39.8	-40.5
N=c1[nH][nH][nH]c1=NN	NNc1n[nH]nc1N	-26.9	-27.8